Bond strengths (calculated, gas phase, 298.15 K, some bonds left out, ±0.02 eV)

**C#CCc1ccc(C(=C)C)cc1**

bond: radicals formed; bond dissociation enthalpy (eV)
- C-H: [C]#CCc1ccc(C(=C)C)cc1 + hydrogen atom, [H]; 5.775
- C-C: C#CCc1cc[c]cc1 + C=[C]C; 4.897
- C-H: C#CCc1[c]cc(C(=C)C)cc1 + hydrogen atom, [H]; 4.891
- C-H: [CH]=C(C)c1ccc(CC#C)cc1 + hydrogen atom, [H]; 4.838
- C-H: C#CCc1c[c]c(C(=C)C)cc1 + hydrogen atom, [H]; 4.818
- C-C: [C]#C + [CH2]c1ccc(C(=C)C)cc1; 4.794
- C-C: C#CCc1ccc([C]=C)cc1 + methyl radical, [CH3]; 4.053
- C-C: C#C[CH2] + C=C(C)c1cc[c]cc1; 3.941
- C-H: C#CCc1ccc(C([CH2])=C)cc1 + hydrogen atom, [H]; 3.823
- C-H: C#C[CH]c1ccc(C(=C)C)cc1 + hydrogen atom, [H]; 3.386

**C#CCOC(=O)CC1CO1**

- C-H: [C]#CCOC(=O)CC1CO1 + hydrogen atom, [H]; 5.800
- C-C: [C]#C + [CH2]OC(=O)CC1CO1; 5.250
- C-H: C#CCOC(=O)CC1[CH]O1 + hydrogen atom, [H]; 4.536
- C-H: C#CCOC(=O)C[C]1CO1 + hydrogen atom, [H]; 4.471
- C-O: C#CC[O] + O=[C]CC1CO1; 4.348
- C-H: C#CCOC(=O)[CH]C1CO1 + hydrogen atom, [H]; 4.017
- C-C: C#CCOC([CH2])=O + [CH]1CO1; 3.974
- C-C: C#CCO[C]=O + [CH2]C1CO1; 3.945
- C-H: C#C[CH]OC(=O)CC1CO1 + hydrogen atom, [H]; 3.803
- C-O: C#C[CH2] + [O]C(=O)CC1CO1; 3.266

**FCC1C=COC=C1**

- C-H: FCC1[C]=COC=C1 + hydrogen atom, [H]; 4.947
- C-H: FCC1C=[C]OC=C1 + hydrogen atom, [H]; 4.939
- C-F: fluorine atom, [F] + [CH2]C1C=COC=C1; 4.927
- C-H: F[CH]C1C=COC=C1 + hydrogen atom, [H]; 4.340
- C-H: FC[C]1C=COC=C1 + hydrogen atom, [H]; 3.221
- C-C: [CH2]F + [CH]1C=COC=C1; 2.877

**CC(C)C(N)C(=O)OCS**

- C-H: [CH2]C(C)C(N)C(=O)OCS + hydrogen atom, [H]; 4.463
- N-H: CC(C)C([NH])C(=O)OCS + hydrogen atom, [H]; 4.376
- C-O: CC(C)C(N)[C]=O + [O]CS; 4.287
- C-H: C[C](C)C(N)C(=O)OCS + hydrogen atom, [H]; 4.249
- C-H: CC(C)C(N)C(=O)O[CH]S + hydrogen atom, [H]; 4.233
- C-C: methyl radical, [CH3] + C[CH]C(N)C(=O)OCS; 3.865
- S-H: CC(C)C(N)C(=O)OC[S] + hydrogen atom, [H]; 3.820
- C-C: CC(C)[CH]N + O=[C]OCS; 3.803
- C-H: CC(C)[C](N)C(=O)OCS + hydrogen atom, [H]; 3.569
- C-N: CC(C)[CH]C(=O)OCS + amino radical, [NH2]; 3.477
- C-S: [CH2]OC(=O)C(N)C(C)C + sulfanyl radical, [SH]; 3.235
- C-C: isopropyl radical, C[CH]C + N[CH]C(=O)OCS; 2.974

**CC(=O)c1ccc2cccc(F)c2c1**

- C-F: CC(=O)c1ccc2ccc[c]c2c1 + fluorine atom, [F]; 5.490
- C-H: CC(=O)c1ccc2cc[c]c(F)c2c1 + hydrogen atom, [H]; 5.014
- C-H: CC(=O)c1ccc2[c]ccc(F)c2c1 + hydrogen atom, [H]; 4.951
- C-H: CC(=O)c1c[c]c2cccc(F)c2c1 + hydrogen atom, [H]; 4.912
- C-H: CC(=O)c1[c]c2c(F)cccc2cc1 + hydrogen atom, [H]; 4.909
- C-H: CC(=O)c1ccc2c[c]cc(F)c2c1 + hydrogen atom, [H]; 4.907
- C-H: CC(=O)c1[c]cc2cccc(F)c2c1 + hydrogen atom, [H]; 4.904
- C-C: acetyl radical, C[C]=O + Fc1cccc2cc[c]cc12; 4.275
- C-H: [CH2]C(=O)c1ccc2cccc(F)c2c1 + hydrogen atom, [H]; 4.192
- C-C: methyl radical, [CH3] + O=[C]c1ccc2cccc(F)c2c1; 3.701

**CSCNS(=O)(=O)c1cccc(CN)c1**

- C-H: CSCNS(=O)(=O)c1[c]ccc(CN)c1 + hydrogen atom, [H]; 4.961
- C-H: CSCNS(=O)(=O)c1[c]c(CN)ccc1 + hydrogen atom, [H]; 4.948
- C-H: CSCNS(=O)(=O)c1cc[c]c(CN)c1 + hydrogen atom, [H]; 4.899
- C-H: CSCNS(=O)(=O)c1c[c]cc(CN)c1 + hydrogen atom, [H]; 4.895
- N-H: CSC[N]S(=O)(=O)c1cccc(CN)c1 + hydrogen atom, [H]; 4.406
- N-H: CSCNS(=O)(=O)c1cccc(C[NH])c1 + hydrogen atom, [H]; 4.394
- C-C: CSCNS(=O)(=O)c1c[c]ccc1 + [CH2]N; 4.173
- C-H: [CH2]SCNS(=O)(=O)c1cccc(CN)c1 + hydrogen atom, [H]; 4.137
- C-H: CS[CH]NS(=O)(=O)c1cccc(CN)c1 + hydrogen atom, [H]; 4.021
- C-S: CSCN[S](=O)=O + NCc1c[c]ccc1; 3.723
- C-N: [CH2]SC + [NH]S(=O)(=O)c1cccc(CN)c1; 3.592
- C-H: CSCNS(=O)(=O)c1cccc([CH]N)c1 + hydrogen atom, [H]; 3.446
- C-S: methyl radical, [CH3] + NCc1cccc(S(=O)(=O)NC[S])c1; 3.280
- N-S: CSC[NH] + NCc1cccc([S](=O)=O)c1; 3.204
- C-N: [CH2]c1cccc(S(=O)(=O)NCSC)c1 + amino radical, [NH2]; 3.196
- C-S: C[S] + [CH2]NS(=O)(=O)c1cccc(CN)c1; 2.994

**C=CC(SC=C[Si](C)(C)C)N(C)C**

- C-H: [CH]=CC(SC=C[Si](C)(C)C)N(C)C + hydrogen atom, [H]; 4.835
- C-H: C=[C]C(SC=C[Si](C)(C)C)N(C)C + hydrogen atom, [H]; 4.694
- C-Si: [CH]=CSC(C=C)N(C)C + C[Si](C)C; 4.504
- C-H: C=CC(SC=[C][Si](C)(C)C)N(C)C + hydrogen atom, [H]; 4.453
- C-H: [CH2][Si](C)(C)C=CSC(C=C)N(C)C + hydrogen atom, [H]; 4.398
- C-H: C=CC(S[C]=C[Si](C)(C)C)N(C)C + hydrogen atom, [H]; 4.368
- C-H: [CH2]N(C)C(C=C)SC=C[Si](C)(C)C + hydrogen atom, [H]; 4.065
- C-Si: C=CC(SC=C[Si](C)C)N(C)C + methyl radical, [CH3]; 3.973
- C-C: vinyl radical, [CH]=C + CN(C)[CH]SC=C[Si](C)(C)C; 3.894
- C-S: C=CC([S])N(C)C + [CH]=C[Si](C)(C)C; 3.668
- C-H: C=C[C](SC=C[Si](C)(C)C)N(C)C + hydrogen atom, [H]; 3.475
- C-N: C=CC([N]C)SC=C[Si](C)(C)C + methyl radical, [CH3]; 3.379
- C-N: C=C[CH]SC=C[Si](C)(C)C + C[N]C; 2.687
- C-S: C=C[CH]N(C)C + C[Si](C)(C)C=C[S]; 2.139

**CCCN(C)C(=O)CF**

- C-F: [CH2]C(=O)N(C)CCC + fluorine atom, [F]; 4.595
- C-H: [CH2]CCN(C)C(=O)CF + hydrogen atom, [H]; 4.411
- C-H: C[CH]CN(C)C(=O)CF + hydrogen atom, [H]; 4.303
- C-H: CCCN(C)C(=O)[CH]F + hydrogen atom, [H]; 4.141
- C-H: CC[CH]N(C)C(=O)CF + hydrogen atom, [H]; 4.089
- C-H: [CH2]N(CCC)C(=O)CF + hydrogen atom, [H]; 4.028
- C-N: CCC[N]C + O=[C]CF; 3.944
- C-N: [CH2]CC + C[N]C(=O)CF; 3.926
- C-C: methyl radical, [CH3] + [CH2]CN(C)C(=O)CF; 3.918
- C-N: CCC[N]C(=O)CF + methyl radical, [CH3]; 3.862
- C-C: CCCN(C)[C]=O + [CH2]F; 3.622
- C-C: ethyl radical, [CH2]C + [CH2]N(C)C(=O)CF; 3.566